Calculated positions (Å), displacements from the relaxed shape (Å), forces (kJ/mol/Å, ±0.9) and work on the way back, half of force times distance (kJ/mol), distorted molecules. Atoms in the order of the SMILES, hydrogens last

# CC(C)(C)/C=C/C=C/C=C/CC(=O)O

C1: at (-3.460, -1.945, -0.715); moved by (-0.160, 0.058, 0.025); force (273.1, -634.3, -101.5); work (41.5)
C2: at (-2.841, -2.475, 0.567); moved by (-0.227, -0.096, 0.000); force (744.1, 182.0, 71.5); work (93.2)
C3: at (-3.436, -2.016, 1.803); moved by (0.104, 0.031, 0.061); force (-486.4, 152.0, 226.4); work (16.0)
C4: at (-2.250, -3.933, 0.647); moved by (0.073, -0.050, 0.072); force (-754.6, 174.7, -805.6); work (60.9)
C5: at (-1.258, -1.672, 0.749); moved by (0.059, -0.028, -0.018); force (-386.2, -247.5, 116.7); work (9.0)
C6: at (-0.785, -0.833, -0.097); moved by (-0.026, -0.089, -0.041); force (192.5, 274.8, -237.8); work (9.9)
C7: at (0.479, -0.153, 0.145); moved by (-0.016, -0.075, -0.086); force (173.1, 194.4, -147.3); work (2.3)
C8: at (1.174, 0.759, -0.708); moved by (0.117, -0.084, -0.134); force (-44.1, -228.6, 460.1); work (23.8)
C9: at (2.321, 1.438, -0.251); moved by (0.016, -0.074, 0.027); force (311.1, 313.3, -179.3); work (11.5)
C10: at (2.995, 2.531, -1.200); moved by (0.137, 0.090, -0.132); force (-1497.6, -1059.9, 96.7); work (156.7)
C11: at (4.007, 3.184, -0.913); moved by (-0.144, 0.065, -0.151); force (1361.3, 472.8, 568.7); work (125.6)
C12: at (4.112, 4.616, -0.800); moved by (0.059, -0.006, 0.020); force (-997.2, 46.4, -519.8); work (34.8)
O13: at (3.011, 5.216, -1.233); moved by (-0.131, -0.039, 0.048); force (460.0, -116.1, 223.1); work (22.5)
O14: at (5.122, 5.201, -0.405); moved by (-0.033, -0.002, -0.106); force (875.6, -2210.3, -159.5); work (3.8)
H15: at (-2.696, -2.187, -1.591); moved by (-0.023, 0.057, 0.009); force (-142.6, -17.9, 149.9); work (-1.8)
H16: at (-3.393, -0.957, -0.785); moved by (0.141, -0.018, -0.013); force (-130.8, 402.6, 24.4); work (13.0)
H17: at (-4.308, -2.634, -0.845); moved by (-0.073, -0.077, -0.005); force (-50.0, 131.7, -53.7); work (3.1)
H18: at (-3.047, -2.277, 2.796); moved by (0.026, 0.033, 0.104); force (80.7, -10.5, -65.5); work (2.5)
H19: at (-3.635, -0.796, 1.877); moved by (0.140, 0.186, 0.116); force (28.2, -310.1, -47.6); work (29.6)
H20: at (-4.476, -2.608, 1.874); moved by (-0.002, -0.003, 0.216); force (134.4, 157.3, -6.9); work (1.1)
H21: at (-3.296, -4.494, 0.427); moved by (-0.044, -0.044, -0.065); force (235.5, 5.8, 92.9); work (8.3)
H22: at (-1.702, -4.052, -0.301); moved by (-0.026, 0.106, -0.043); force (21.7, -27.7, 71.0); work (3.3)
H23: at (-1.807, -4.161, 1.460); moved by (0.021, 0.018, -0.041); force (282.0, -149.1, 532.5); work (9.3)
H24: at (-0.704, -1.799, 1.665); moved by (0.090, 0.083, -0.026); force (-18.1, -52.6, 38.0); work (3.5)
H25: at (-1.285, -0.559, -1.026); moved by (-0.036, -0.082, -0.041); force (5.2, -17.9, 10.0); work (-0.4)
H26: at (1.007, -0.256, 1.101); moved by (0.010, 0.090, -0.055); force (-41.4, -51.6, -21.6); work (1.9)
H27: at (0.787, 1.206, -1.512); moved by (0.231, 0.088, -0.014); force (-176.8, 78.6, -335.1); work (14.6)
H28: at (2.727, 1.147, 0.780); moved by (-0.078, -0.085, 0.135); force (-12.4, 65.6, -163.7); work (13.4)
H29: at (2.274, 2.744, -2.024); moved by (-0.081, 0.006, -0.043); force (107.4, 4.1, 47.6); work (5.4)
H30: at (4.730, 2.886, -0.006); moved by (0.194, 0.056, -0.221); force (-226.2, -10.8, -4.9); work (21.7)
H31: at (4.843, 2.717, -1.369); moved by (-0.080, -0.126, 0.120); force (157.2, 32.5, -215.7); work (21.3)
H32: at (4.967, 5.919, -0.301); moved by (-0.059, -0.236, 0.092); force (-478.3, 2456.5, 336.0); work (260.3)

Sum of the work: 1021.5 kJ/mol. Energy above the relaxed shape: 1023.5 kJ/mol

# O/C=C/OCc1cccs1

O1: at (1.735, 2.174, -2.821); moved by (0.000, 0.000, 0.000); force (-6.9, 3.9, -1.4); work (0.0)
C2: at (1.101, 2.386, -1.631); moved by (0.000, 0.000, 0.000); force (8.0, -9.2, -0.9); work (0.0)
C3: at (0.832, 1.447, -0.725); moved by (0.000, 0.000, 0.000); force (90.5, 51.8, -58.7); work (0.0)
O4: at (0.283, 1.798, 0.484); moved by (0.000, 0.000, 0.000); force (66.1, -50.2, -129.4); work (0.0)
C5: at (-0.813, 0.963, 0.628); moved by (0.070, -0.087, -0.188); force (-188.2, 332.2, 705.3); work (87.3)
C6: at (-0.627, -0.416, 0.956); moved by (0.000, 0.000, 0.000); force (53.6, -171.4, -99.0); work (0.0)
C7: at (-1.186, -1.434, 0.233); moved by (0.000, 0.000, 0.000); force (3.3, -41.6, 10.4); work (0.0)
C8: at (-0.717, -2.718, 0.625); moved by (0.000, 0.000, 0.000); force (-11.3, -4.0, 6.9); work (0.0)
C9: at (0.199, -2.644, 1.634); moved by (0.000, 0.000, 0.000); force (-5.3, -2.1, -7.9); work (0.0)
S10: at (0.489, -1.027, 2.114); moved by (0.000, 0.000, 0.000); force (4.6, 20.5, 0.3); work (0.0)
H11: at (1.958, 1.244, -2.895); moved by (0.000, 0.000, 0.000); force (1.7, -2.6, -0.7); work (0.0)
H12: at (0.850, 3.423, -1.470); moved by (0.000, 0.000, 0.000); force (0.9, 0.8, 0.5); work (0.0)
H13: at (1.073, 0.398, -0.870); moved by (0.000, 0.000, 0.000); force (1.2, 1.3, 2.6); work (0.0)
H14: at (-1.652, 1.196, 0.053); moved by (0.000, 0.000, 0.000); force (-85.9, 2.6, -170.6); work (0.0)
H15: at (-1.230, 1.480, 1.752); moved by (0.000, 0.000, 0.000); force (62.7, -132.2, -257.7); work (0.0)
H16: at (-1.910, -1.261, -0.550); moved by (0.000, 0.000, 0.000); force (7.4, 1.3, -4.5); work (0.0)
H17: at (-1.037, -3.645, 0.176); moved by (0.000, 0.000, 0.000); force (-0.6, -2.3, 1.8); work (0.0)
H18: at (0.724, -3.452, 2.115); moved by (0.000, 0.000, 0.000); force (-1.7, 1.1, 3.3); work (0.0)

Sum of the work: 87.3 kJ/mol. Energy above the relaxed shape: 102.3 kJ/mol